**Calculated bonds broken and formed (gas phase, 298.15 K, bond dissociation enthalpies in kJ/mol, machine-learned potential, ±3 kJ/mol)**

C=CC1COC(c2ccccc2)C1 + OO → OC1COC(c2ccccc2)C1 + C=CO
Broken: C-C in C=CC1COC(c2ccccc2)C1 414.1, O-O in OO 209.5
Formed: C-O in OC1COC(c2ccccc2)C1 394.6, C-O in C=CO 458.8
ΔH = 623.6 - 853.4 = -229.8 kJ/mol